## Calculated enthalpies of isomers of C6H14N2O3S (gas phase, 298.15 K, ±0.02 eV)

isomer                                  ΔH relative to the lowest isomer listed (eV)
N[C@@H]1C[C@H](O)C[C@@H](S(N)(=O)=O)C1  0.000
NS(=O)(=O)[C@@H]1CC[C@H](O)CCN1         0.582